Calculated positions (Å), displacements from the relaxed shape (Å), forces (eV/Å, ±0.009) and work on the way back, half of force times distance (eV), distorted molecules. Atoms in the order of the SMILES, hydrogens last

CC(=O)C/C=C/N(C)C

{"atoms": ["C", "C", "O", "C", "C", "C", "N", "C", "C", "H", "H", "H", "H", "H", "H", "H", "H", "H", "H", "H", "H", "H"],
 "positions": [[-1.074, 0.061, 3.0], [-2.048, -0.225, 1.933], [-3.117, 0.188, 1.95], [-1.528, -1.122, 0.755], [-0.791, -0.221, -0.206], [0.536, -0.391, -0.39], [1.312, 0.427, -1.208], [2.446, -0.286, -1.876], [0.676, 1.426, -2.008], [-1.414, 0.888, 3.606], [-0.058, 0.344, 2.54], [-0.881, -0.814, 3.605], [-2.426, -1.548, 0.325], [-0.899, -1.893, 1.217], [-1.398, 0.495, -0.731], [1.104, -1.127, 0.153], [2.912, -0.94, -1.147], [3.159, 0.505, -2.194], [2.085, -0.843, -2.708], [0.018, 0.916, -2.744], [1.435, 2.038, -2.47], [0.051, 2.062, -1.355]],
 "displacements": [[-0.031, -0.016, -0.002], [-0.007, 0.005, 0.016], [0.052, -0.024, 0.016], [0.024, -0.021, -0.018], [0.005, 0.034, 0.006], [0.007, -0.019, 0.004], [-0.027, -0.008, -0.033], [0.02, -0.035, -0.028], [0.008, 0.009, -0.012], [-0.012, -0.004, -0.017], [0.016, 0.02, -0.03], [0.029, 0.0, -0.013], [0.0, 0.008, 0.016], [0.002, -0.005, 0.056], [-0.032, -0.005, 0.005], [0.032, 0.024, 0.024], [-0.005, -0.016, 0.003], [0.003, 0.025, -0.001], [0.004, -0.009, 0.003], [0.007, -0.038, 0.0], [0.02, 0.02, 0.04], [-0.016, -0.01, 0.013]],
 "forces": [[2.527, 0.873, -0.273], [5.038, -2.883, -1.173], [-5.839, 2.255, -0.048], [-0.286, 1.023, 1.187], [0.378, -1.456, 0.526], [-0.609, 1.469, -0.883], [1.598, -1.161, 0.561], [-0.46, 2.054, 1.118], [-0.992, -0.453, 0.321], [-0.098, 0.07, 0.247], [-1.433, -0.395, 0.607], [-0.089, -0.26, 0.2], [-0.009, -0.227, -0.226], [0.024, 0.079, -0.472], [0.121, 0.182, -0.166], [-0.033, -0.279, 0.065], [0.105, -0.051, -0.035], [-0.303, -0.755, 0.059], [-0.123, -0.57, -0.872], [0.189, 0.624, -0.049], [0.048, 0.093, -0.321], [0.246, -0.232, -0.375]],
 "work": [[0.046], [0.034], [0.179], [0.025], [0.022], [0.018], [0.026], [0.056], [0.008], [0.002], [0.025], [0.003], [0.003], [0.013], [0.003], [0.003], [0.0], [0.01], [-0.001], [0.011], [0.005], [0.003]]}

Sum of the work: 0.494 eV. Energy above the relaxed shape: 0.484 eV

N#C[C@@H](CC(=O)O)C(F)(F)F

{"atoms": ["N", "C", "C", "C", "C", "O", "O", "C", "F", "F", "F", "H", "H", "H", "H"],
 "positions": [[-0.48, -1.648, 2.211], [-0.11, -0.802, 1.531], [0.446, 0.068, 0.637], [-0.42, 0.225, -0.634], [-0.247, -1.077, -1.465], [0.725, -1.817, -1.305], [-1.192, -1.229, -2.408], [0.51, 1.532, 1.302], [-0.692, 1.964, 1.632], [1.131, 2.314, 0.362], [1.226, 1.488, 2.381], [1.488, -0.175, 0.455], [-1.51, 0.216, -0.435], [-0.163, 0.941, -1.221], [-0.919, -2.011, -2.9]],
 "displacements": [[0.003, -0.003, -0.088], [-0.06, 0.063, -0.035], [-0.009, -0.055, 0.028], [-0.01, 0.068, 0.016], [-0.054, 0.008, 0.011], [-0.003, 0.027, 0.04], [-0.04, -0.005, -0.005], [-0.011, 0.039, 0.039], [-0.003, 0.016, 0.048], [0.058, -0.058, -0.059], [-0.033, 0.02, 0.013], [0.012, -0.023, 0.113], [-0.045, -0.041, -0.03], [-0.03, -0.073, 0.044], [0.02, 0.008, 0.009]],
 "forces": [[-0.576, -0.585, 0.759], [-0.745, -2.289, 1.642], [0.344, 5.015, -1.637], [-2.091, -6.951, 2.859], [2.134, -0.05, 0.696], [-2.055, 0.953, -0.621], [0.484, -0.009, 0.502], [0.322, -2.327, -2.145], [-0.036, 0.671, -0.49], [-0.917, 0.043, 1.223], [0.939, 0.43, 0.952], [-0.014, -0.177, -0.402], [0.682, 0.597, 0.299], [1.644, 4.893, -3.42], [-0.113, -0.215, -0.215]],
 "work": [[0.033], [0.078], [0.162], [0.203], [0.054], [-0.004], [0.011], [0.089], [0.006], [0.064], [0.005], [0.021], [0.032], [0.278], [0.003]]}

Sum of the work: 1.037 eV. Energy above the relaxed shape: 0.987 eV

C/N=C\[N+](=O)[O-]

{"atoms": ["C", "N", "C", "N", "O", "O", "H", "H", "H", "H"],
 "positions": [[0.357, -0.283, -1.391], [0.041, -1.227, -0.586], [-0.299, -0.628, 0.88], [-0.271, 0.819, 1.267], [0.554, 1.55, 0.743], [-1.104, 1.149, 2.096], [-0.06, 0.721, -1.384], [1.443, -0.201, -1.393], [0.051, -0.813, -2.287], [-0.634, -1.225, 1.717]],
 "displacements": [[0.0, 0.0, 0.0], [0.078, -0.138, -0.338], [0.0, 0.0, 0.0], [0.0, 0.0, 0.0], [0.0, 0.0, 0.0], [0.0, 0.0, 0.0], [0.0, 0.0, 0.0], [0.0, 0.0, 0.0], [0.0, 0.0, 0.0], [0.0, 0.0, 0.0]],
 "forces": [[1.688, 3.773, -6.046], [-3.742, -1.623, 13.669], [1.369, -1.938, -5.112], [-0.09, -1.099, -0.744], [0.081, 0.012, -0.031], [0.01, -0.029, 0.06], [-0.146, -0.001, 0.445], [0.382, 0.247, -0.38], [0.453, 0.928, -1.48], [-0.005, -0.27, -0.382]],
 "work": [[0.0], [2.344], [0.0], [0.0], [0.0], [0.0], [0.0], [0.0], [0.0], [0.0]]}

Sum of the work: 2.344 eV. Energy above the relaxed shape: 3.181 eV

CC(=O)O[C@@H]1O[C@H]1Oc1ccccc1

{"atoms": ["C", "C", "O", "O", "C", "O", "C", "O", "C", "C", "C", "C", "C", "C", "H", "H", "H", "H", "H", "H", "H", "H", "H", "H"],
 "positions": [[4.636, -2.094, -0.959], [3.155, -2.281, -1.048], [2.574, -3.113, -1.685], [2.511, -1.35, -0.28], [1.122, -1.423, -0.316], [0.489, -0.569, -1.246], [0.396, -0.264, 0.147], [-0.815, -0.462, 0.757], [-1.701, 0.592, 0.68], [-2.717, 0.605, 1.629], [-3.654, 1.627, 1.608], [-3.578, 2.633, 0.649], [-2.562, 2.604, -0.295], [-1.616, 1.579, -0.293], [4.95, -2.146, 0.08], [5.132, -2.858, -1.545], [4.895, -1.105, -1.334], [0.717, -2.422, -0.247], [1.073, 0.91, 0.531], [-2.753, -0.181, 2.369], [-4.443, 1.64, 2.348], [-4.308, 3.43, 0.637], [-2.5, 3.375, -1.05], [-0.848, 1.544, -1.05]],
 "displacements": [[0.0, 0.0, 0.0], [0.0, 0.0, 0.0], [0.0, 0.0, 0.0], [0.0, 0.0, 0.0], [0.0, 0.0, 0.0], [0.0, 0.0, 0.0], [0.0, 0.0, 0.0], [0.0, 0.0, 0.0], [0.0, 0.0, 0.0], [0.0, 0.0, 0.0], [0.0, 0.0, 0.0], [0.0, 0.0, 0.0], [0.0, 0.0, 0.0], [0.0, 0.0, 0.0], [0.0, 0.0, 0.0], [0.0, 0.0, 0.0], [0.0, 0.0, 0.0], [0.0, 0.0, 0.0], [0.156, 0.27, 0.091], [0.0, 0.0, 0.0], [0.0, 0.0, 0.0], [0.0, 0.0, 0.0], [0.0, 0.0, 0.0], [0.0, 0.0, 0.0]],
 "forces": [[-0.025, 0.034, -0.021], [-0.04, -0.003, 0.004], [0.022, 0.017, 0.012], [-0.003, -0.038, -0.03], [0.215, 0.083, 0.19], [-0.105, 0.268, 0.209], [1.779, 3.182, 0.94], [0.406, 0.291, -0.105], [-0.069, 0.04, -0.022], [0.003, -0.013, 0.01], [-0.015, -0.02, 0.037], [-0.026, 0.041, -0.011], [0.039, -0.03, -0.014], [-0.027, 0.026, 0.012], [0.011, -0.004, 0.017], [0.004, -0.015, -0.004], [-0.002, -0.018, 0.007], [0.014, -0.014, 0.002], [-2.21, -3.807, -1.22], [-0.002, 0.001, 0.001], [0.013, -0.003, -0.016], [0.013, -0.017, 0.004], [-0.005, -0.003, 0.001], [0.012, 0.001, -0.003]],
 "work": [[0.0], [0.0], [0.0], [0.0], [0.0], [0.0], [0.0], [0.0], [0.0], [0.0], [0.0], [0.0], [0.0], [0.0], [0.0], [0.0], [0.0], [0.0], [0.742], [0.0], [0.0], [0.0], [0.0], [0.0]]}

Sum of the work: 0.742 eV. Energy above the relaxed shape: 1.009 eV